## Conformers of CN(C)CC(O)(O)CCO, computed (gas phase, atoms numbered as in the SMILES, hydrogens last, machine-learned potential, ±0.004 eV)

conformer	shape	relative energy (eV)
1	C1-N2-C4-C5 -89°; N2-C4-C5-O6 -40°; C4-C5-O6-H19 31°; C4-C5-O7-H20 -172°; C4-C5-C8-C9 73°; hydrogen bond O6-H···N2 1.99 Å; hydrogen bond O10-H···O6 1.98 Å	0.000
2	C1-N2-C4-C5 -145°; N2-C4-C5-O6 -76°; C4-C5-O6-H19 168°; C4-C5-O7-H20 -34°; C4-C5-C8-C9 -176°; hydrogen bond O7-H···N2 2.02 Å; hydrogen bond O10-H···O7 1.98 Å	0.014
3	C1-N2-C4-C5 -82°; N2-C4-C5-O6 180°; C4-C5-O6-H19 -59°; C4-C5-O7-H20 179°; C4-C5-C8-C9 72°; hydrogen bond O10-H···N2 1.82 Å	0.088
4	C1-N2-C4-C5 116°; N2-C4-C5-O6 59°; C4-C5-O6-H19 -53°; C4-C5-O7-H20 54°; C4-C5-C8-C9 -175°; hydrogen bond O10-H···O6 2.02 Å	0.117